Calculated isomers (isolated molecules, 298.15 K)

C9H14OSi (±0.5 kcal/mol):

| isomer | enthalpy above the lowest of these (kcal/mol) |
| --- | --- |
| C[Si](C)(C)c1ccccc1O | 0.0 |
| CC[SiH2]OCc1ccccc1 | 6.9 |
| C=Cc1ccc([Si](C)(C)C)o1 | 24.9 |
| OCC[C@H]([SiH3])c1ccccc1 | 36.6 |
| CC(=O)C/C=C/C=C/C=C/[SiH3] | 65.1 |

C8H14N4O (±0.2 kcal/mol):

| isomer | enthalpy above the lowest of these (kcal/mol) |
| --- | --- |
| N#C[C@H]1CC[C@H](N)C[C@@H]1NC(N)=O | 0.0 |
| N#C[C@H]1CC[C@H](N)C[C@H]1NC(N)=O | 1.0 |
| N#C[C@H]1CC[C@@H](N)C[C@H]1NC(N)=O | 1.0 |
| N#C[C@H]1CC[C@@H](N)C[C@@H]1NC(N)=O | 3.3 |